Vibrations of CN[C@]1(C=O)CCSC1, C6H11NOS (calculated, gas phase, harmonic)

Vibrational wavenumbers, cm⁻¹: 50, 102, 116, 172, 197, 240, 286, 298, 380, 424, 514, 546, 662, 703, 735, 747, 779, 858, 909, 936, 988, 1012, 1048, 1081, 1102, 1131, 1163, 1187, 1209, 1236, 1252, 1295, 1311, 1349, 1394, 1462, 1479, 1488, 1497, 1500, 1512, 1534, 1778, 2942, 2996, 3065, 3068, 3072, 3075, 3117, 3124, 3132, 3133, 3519
Zero-point energy: 4.582 eV
Entropy at 298.15 K (vibrations below 60 cm^-1 counted as 60): 403.1 J/(mol K)
Rotational constants (GHz): 1.965, 1.146, 0.961